# Deprotonation enthalpies of COC(=O)C1CCN([N+](=O)[O-])C(=O)C1, calculated (gas phase, 298.15 K, from a machine-learned potential, ±2 kJ/mol)

ion formed: atom, deprotonation enthalpy (kJ/mol)
- COC(=O)C1[CH-]C(=O)N([N+](=O)[O-])CC1: C, 1462.1
- COC(=O)[C-]1CCN([N+](=O)[O-])C(=O)C1: C, 1475.5